Computed proton affinities of C#Cc1nc(NC(C)=O)cs1 (gas phase, 298.15 K, from a machine-learned potential, ±0.5 kcal/mol):

ion formed	atom	proton affinity (kcal/mol)
C#Cc1[nH+]c(NC(C)=O)cs1	N	221.2
C#Cc1nc(NC(C)=[OH+])cs1	O	218.5